Distorted molecules, calculated positions (Å) and forces (eV/Å, ±0.009). Atoms in the order of the SMILES, hydrogens last

C=CO[C@@H](/C=C\Cl)Oc1ccccc1:

Energy above the relaxed shape: 2.52 eV

atom x y z Fx Fy Fz
C1 -2.97 -1.41 -0.22 1.24 0.05 -0.13
C2 -2.14 -1.22 -1.25 2.23 -0.11 -0.60
O3 -0.37 -1.13 -1.22 -9.68 -0.37 -5.24
C4 -0.15 -1.19 0.04 2.97 -0.40 2.95
C5 0.05 -2.61 0.47 -0.01 -0.21 0.70
C6 -0.27 -3.12 1.65 0.04 -0.20 0.00
Cl7 -1.00 -2.21 2.93 -0.03 0.05 0.04
O8 1.12 -0.63 -0.12 3.10 1.10 2.57
C9 1.20 0.74 -0.19 0.03 -0.36 0.16
C10 0.10 1.59 -0.31 -0.02 0.07 0.00
C11 0.31 2.96 -0.35 -0.01 -0.03 0.00
C12 1.59 3.49 -0.29 0.02 0.05 0.00
C13 2.68 2.63 -0.18 -0.04 -0.03 -0.03
C14 2.49 1.26 -0.13 0.03 0.08 -0.02
H15 -2.65 -1.58 0.79 -0.04 -0.01 0.05
H16 -4.03 -1.41 -0.43 -0.07 0.05 -0.11
H17 -2.50 -1.08 -2.26 0.57 0.05 -0.10
H18 -0.74 -0.62 0.76 -0.31 0.15 -0.27
H19 0.51 -3.26 -0.26 -0.01 0.08 -0.01
H20 -0.11 -4.15 1.90 -0.03 0.00 0.03
H21 -0.90 1.20 -0.39 0.01 -0.01 0.00
H22 -0.54 3.62 -0.45 0.00 0.01 0.00
H23 1.74 4.56 -0.33 0.00 -0.01 0.00
H24 3.68 3.03 -0.13 0.03 0.02 0.00
H25 3.32 0.57 -0.04 -0.01 -0.01 0.01

C=C(CO/C=C\B(O)O)c1ccco1:

Energy above the relaxed shape: 0.34 eV

atom x y z Fx Fy Fz
C1 -2.96 -0.01 0.46 0.02 -0.01 0.04
C2 -1.76 -0.52 0.17 -0.02 0.00 0.01
C3 -1.32 -0.68 -1.25 0.04 -0.05 -0.03
O4 -0.10 0.00 -1.54 -0.48 -0.48 0.01
C5 -0.17 1.37 -1.43 -1.40 -1.91 -0.02
C6 0.95 2.02 -1.45 0.11 5.95 0.34
B7 2.38 1.56 -1.54 1.02 -1.00 -0.10
O8 3.42 2.44 -1.48 -0.17 0.08 0.01
O9 2.66 0.23 -1.69 0.28 -0.22 -0.04
C10 -0.83 -0.97 1.20 0.04 -0.01 0.01
C11 0.43 -1.49 1.14 -0.02 0.00 0.00
C12 0.83 -1.73 2.49 -0.02 0.01 -0.01
C13 -0.22 -1.34 3.26 0.00 0.00 -0.01
O14 -1.24 -0.87 2.50 0.00 0.00 0.01
H15 -3.62 0.31 -0.33 -0.02 0.01 -0.02
H16 -3.30 0.09 1.48 0.01 0.00 -0.03
H17 -1.10 -1.73 -1.48 -0.02 -0.01 0.01
H18 -2.11 -0.33 -1.92 -0.02 0.00 -0.01
H19 -1.17 1.76 -1.34 0.13 0.14 -0.01
H20 0.77 3.19 -1.38 0.51 -2.50 -0.18
H21 4.27 1.99 -1.55 -0.05 -0.01 0.00
H22 1.83 -0.27 -1.73 0.05 0.02 0.01
H23 1.01 -1.66 0.25 0.00 0.00 0.00
H24 1.76 -2.14 2.84 0.01 0.00 0.00
H25 -0.38 -1.33 4.32 0.00 0.00 -0.01

N[C@@](O)(CO)B(O)O:

Energy above the relaxed shape: 2.33 eV

atom x y z Fx Fy Fz
N1 1.37 0.00 -1.05 -1.19 -5.93 -1.78
C2 0.37 -0.02 -0.03 2.71 2.72 -0.32
O3 0.98 -0.20 1.27 -8.98 -3.87 0.21
C4 -0.21 1.43 -0.14 -0.17 -2.20 4.49
O5 -1.17 1.54 0.96 0.07 0.40 -0.09
B6 -0.57 -1.23 -0.21 -6.43 5.84 2.53
O7 -2.02 -0.93 0.12 3.50 -7.55 -3.94
O8 -0.26 -2.29 -0.79 -0.34 -6.98 -2.38
H9 1.71 -1.02 -1.22 -0.59 2.78 0.26
H10 2.12 0.59 -1.03 2.01 2.02 0.57
H11 1.75 0.15 1.32 8.20 3.88 0.15
H12 0.57 2.16 0.04 0.26 0.11 -0.44
H13 -0.79 1.57 -0.97 -0.92 0.41 -2.17
H14 -0.75 1.25 1.78 0.16 0.14 -0.52
H15 -2.01 -0.18 0.54 -0.29 6.40 3.45
H16 -1.02 -2.97 -0.81 2.00 1.84 -0.01

COC(=O)[C@@H]1COC(=O)[C@H]1C(F)F:

Energy above the relaxed shape: 5.03 eV

atom x y z Fx Fy Fz
C1 2.22 -1.29 2.22 -1.02 2.94 -2.49
O2 1.53 -0.97 0.94 7.51 -9.46 0.31
C3 0.87 0.00 0.91 -6.89 5.62 -3.48
O4 0.59 0.65 1.84 -0.94 3.06 2.70
C5 0.20 0.14 -0.53 0.02 2.95 1.46
C6 0.81 1.32 -1.28 -8.83 4.52 6.37
O7 -0.19 1.96 -2.10 -1.94 -1.91 0.12
C8 -1.58 1.36 -1.73 17.71 -3.31 8.16
O9 -2.47 1.59 -2.22 -15.81 4.52 -9.05
C10 -1.30 0.48 -0.56 0.78 -3.95 3.43
C11 -2.12 -0.90 -0.45 -3.56 4.06 -8.36
F12 -1.81 -1.74 -1.63 -0.17 1.59 1.67
F13 -1.96 -1.63 0.51 1.50 -2.68 4.96
H14 2.77 -0.43 2.47 1.13 0.90 0.22
H15 2.79 -2.12 2.06 1.40 -2.47 -0.47
H16 1.48 -1.32 2.91 -2.17 -0.83 2.26
H17 0.47 -0.69 -1.04 0.12 -2.84 -1.52
H18 1.00 2.10 -0.51 0.30 -0.47 -0.29
H19 1.60 1.13 -1.70 8.39 -2.17 -5.35
H20 -1.55 0.90 0.45 0.14 0.53 -1.09
H21 -3.27 -0.64 -0.62 2.32 -0.59 0.44